# Calculated interaction energies (isolated molecules, molecules kept rigid in the shapes that they have in contact, zero with the same shapes far apart, ±0.1 kcal/mol)

## C1=N[C@@H]1[C@@H]1CO1 and hydrogen chloride (Cl), O···Cl

{"distance_angstrom": 2.68, "energy_kcal_per_mol": -3.1}
{"distance_angstrom": 2.88, "energy_kcal_per_mol": -7.3}
{"distance_angstrom": 3.08, "energy_kcal_per_mol": -8.2}
{"distance_angstrom": 3.28, "energy_kcal_per_mol": -7.7}
{"distance_angstrom": 3.48, "energy_kcal_per_mol": -6.7}
{"distance_angstrom": 3.78, "energy_kcal_per_mol": -5.1}
{"distance_angstrom": 4.08, "energy_kcal_per_mol": -3.7}
{"distance_angstrom": 4.58, "energy_kcal_per_mol": -2.1}
{"distance_angstrom": 5.08, "energy_kcal_per_mol": -1.1}
{"distance_angstrom": 6.08, "energy_kcal_per_mol": -0.3}
{"distance_angstrom": 7.08, "energy_kcal_per_mol": 0.0}
{"distance_angstrom": 9.08, "energy_kcal_per_mol": 0.0}

## hydrosulfide ([SH-]) and butane (CCCC), S···C

{"distance_angstrom": 3.12, "energy_kcal_per_mol": -4.7}
{"distance_angstrom": 3.32, "energy_kcal_per_mol": -6.5}
{"distance_angstrom": 3.52, "energy_kcal_per_mol": -6.9}
{"distance_angstrom": 3.72, "energy_kcal_per_mol": -6.7}
{"distance_angstrom": 3.92, "energy_kcal_per_mol": -6.1}
{"distance_angstrom": 4.22, "energy_kcal_per_mol": -5.0}
{"distance_angstrom": 4.52, "energy_kcal_per_mol": -4.1}
{"distance_angstrom": 5.02, "energy_kcal_per_mol": -2.8}
{"distance_angstrom": 5.52, "energy_kcal_per_mol": -1.9}
{"distance_angstrom": 6.52, "energy_kcal_per_mol": -1.0}
{"distance_angstrom": 7.52, "energy_kcal_per_mol": -0.6}
{"distance_angstrom": 9.52, "energy_kcal_per_mol": -0.3}

## O=CC1=CC1 and methyl formate (COC=O), C···O

{"distance_angstrom": 2.66, "energy_kcal_per_mol": -2.0}
{"distance_angstrom": 2.86, "energy_kcal_per_mol": -3.7}
{"distance_angstrom": 3.06, "energy_kcal_per_mol": -4.0}
{"distance_angstrom": 3.26, "energy_kcal_per_mol": -3.8}
{"distance_angstrom": 3.46, "energy_kcal_per_mol": -3.4}
{"distance_angstrom": 3.76, "energy_kcal_per_mol": -2.6}
{"distance_angstrom": 4.06, "energy_kcal_per_mol": -2.0}
{"distance_angstrom": 4.56, "energy_kcal_per_mol": -1.2}
{"distance_angstrom": 5.06, "energy_kcal_per_mol": -0.7}
{"distance_angstrom": 6.06, "energy_kcal_per_mol": -0.3}
{"distance_angstrom": 7.06, "energy_kcal_per_mol": -0.2}
{"distance_angstrom": 9.06, "energy_kcal_per_mol": -0.1}

## fluoride ([F-]) and nitromethane (C[N+](=O)[O-]), F···H

{"distance_angstrom": 0.95, "energy_kcal_per_mol": -11.6}
{"distance_angstrom": 1.15, "energy_kcal_per_mol": -30.5}
{"distance_angstrom": 1.35, "energy_kcal_per_mol": -33.9}
{"distance_angstrom": 1.55, "energy_kcal_per_mol": -32.2}
{"distance_angstrom": 1.75, "energy_kcal_per_mol": -28.8}
{"distance_angstrom": 2.05, "energy_kcal_per_mol": -23.3}
{"distance_angstrom": 2.35, "energy_kcal_per_mol": -18.6}
{"distance_angstrom": 2.85, "energy_kcal_per_mol": -13.1}
{"distance_angstrom": 3.35, "energy_kcal_per_mol": -9.5}
{"distance_angstrom": 4.35, "energy_kcal_per_mol": -5.7}
{"distance_angstrom": 5.35, "energy_kcal_per_mol": -3.8}
{"distance_angstrom": 7.35, "energy_kcal_per_mol": -1.9}

## benzene (c1ccccc1) and benzene (c1ccccc1), C···C

{"distance_angstrom": 3.26, "energy_kcal_per_mol": -1.4}
{"distance_angstrom": 3.46, "energy_kcal_per_mol": -2.5}
{"distance_angstrom": 3.66, "energy_kcal_per_mol": -2.7}
{"distance_angstrom": 3.86, "energy_kcal_per_mol": -2.6}
{"distance_angstrom": 4.06, "energy_kcal_per_mol": -2.3}
{"distance_angstrom": 4.36, "energy_kcal_per_mol": -1.8}
{"distance_angstrom": 4.66, "energy_kcal_per_mol": -1.3}
{"distance_angstrom": 5.16, "energy_kcal_per_mol": -0.8}
{"distance_angstrom": 5.66, "energy_kcal_per_mol": -0.5}
{"distance_angstrom": 6.66, "energy_kcal_per_mol": -0.2}
{"distance_angstrom": 7.66, "energy_kcal_per_mol": -0.1}
{"distance_angstrom": 9.66, "energy_kcal_per_mol": 0.0}

## ClC[C@@H]1C=N1 and 2-pyridone (O=c1cccc[nH]1), N···H

{"distance_angstrom": 1.61, "energy_kcal_per_mol": -4.0}
{"distance_angstrom": 1.81, "energy_kcal_per_mol": -8.8}
{"distance_angstrom": 2.01, "energy_kcal_per_mol": -9.8}
{"distance_angstrom": 2.21, "energy_kcal_per_mol": -9.3}
{"distance_angstrom": 2.41, "energy_kcal_per_mol": -8.1}
{"distance_angstrom": 2.71, "energy_kcal_per_mol": -6.3}
{"distance_angstrom": 3.01, "energy_kcal_per_mol": -4.7}
{"distance_angstrom": 3.51, "energy_kcal_per_mol": -3.0}
{"distance_angstrom": 4.01, "energy_kcal_per_mol": -1.9}
{"distance_angstrom": 5.01, "energy_kcal_per_mol": -0.9}
{"distance_angstrom": 6.01, "energy_kcal_per_mol": -0.5}
{"distance_angstrom": 8.01, "energy_kcal_per_mol": -0.2}